Computed isomers (isolated molecules, 298.15 K)

C16H18N2O3S3 (±0.015 eV)

isomer: ΔH relative to the lowest isomer listed (eV)
- CSc1cnccc1Sc1c(O)ccc2c1C[C@@H](N)[C@H]2S(C)(=O)=O: 0.000
- CSc1cnccc1Sc1c(O)ccc2c1C[C@@H](N)[C@@H]2S(C)(=O)=O: 0.035

C9H11NO (±0.02 eV)

- N#CC[C@@H]1CCC=C[C@H]1C=O: 0.248
- CC(=O)[C@@H]1C=CCC[C@H]1C#N: 0.000
- CC(=O)[C@@H]1CCC=C[C@H]1C#N: 0.056
- N#CC[C@@H]1C=CCC[C@H]1C=O: 0.248
- CO[C@H]1C=C[C@@H](CC#N)C=C1: 1.149
- C#C[C@@H]1CCC=C[C@H]1C(N)=O: 0.947

C11H17F2N3O3S2 (±0.013 eV)

- O=S(=O)(N[C@@H]1CCNC[C@]1(CNO)C(F)F)c1ccsc1: 0.000
- O=S(=O)(N[C@@H]1CCNC[C@@]1(CNO)C(F)F)c1ccsc1: 0.032

C10H13NOS (±0.01 eV)

- C[S@@](=O)[C@@H]1C[N@@]1Cc1ccccc1: 0.000
- C[S@@](=O)[C@H]1C[N@]1Cc1ccccc1: 0.005
- C[S@@](=O)[C@H]1C[N@@]1Cc1ccccc1: 0.129
- C[S@@](=O)[C@@H]1C[N@]1Cc1ccccc1: 0.113

C11H13NO2 (±0.03 eV)

- CCCNC(=O)c1cccc(C=O)c1: 0.265
- C=CCNC(=O)c1cccc(OC)c1: 1.254
- C=Cc1cccc(C(=O)NCOC)c1: 1.152
- CCNC(=O)c1cccc(C(C)=O)c1: 0.000

C20H24FNO2 (±0.015 eV)

- OC[C@@]12CCCC[C@@H](C#Cc3cccc(/C=N\O)c3)[C@@]1(F)CCC2: 0.105
- OC[C@@]12CCCC[C@@H](C#Cc3cccc(/C=N/O)c3)[C@@]1(F)CCC2: 0.043
- OC[C@@]12CCCC[C@@H](C#Cc3cccc(/C=N/O)c3)[C@]1(F)CCC2: 0.000
- OC[C@@]12CCCC[C@@H](C#Cc3cccc(/C=N\O)c3)[C@]1(F)CCC2: 0.212

C15H22F3N3 (±0.013 eV)

- CN(C)[C@@H]1CCC[C@@H]1CCCc1ccc(C(F)(F)F)nn1: 0.000
- CN(C)[C@@H]1CCC[C@H]1CCCc1ccc(C(F)(F)F)nn1: 0.015

C9H15NO (±0.009 eV)

- C#CC/N=C(\CC(C)C)OC: 0.000
- C#CC/N=C(/CC(C)C)OC: 0.211